Calculated enthalpies of homolysis of C#Cc1cccc(C(=O)c2ncccc2C(C)(C)C)c1 (isolated molecules, 298.15 K, ±0.7 kcal/mol)

bond: radicals formed | enthalpy of homolysis (kcal/mol)
C-C: C#Cc1cccc(C(=O)c2ncccc2[C](C)C)c1 + [CH3] | 74.7
C-C: C#Cc1cccc([C]=O)c1 + CC(C)(C)c1[c]nccc1 | 86.6
C-C: C#Cc1cccc(C(=O)c2[c]cccn2)c1 + C[C](C)C | 97.0
C-C: C#Cc1c[c]ccc1 + CC(C)(C)c1cccnc1[C]=O | 98.1
C-H: C#Cc1cccc(C(=O)c2ncccc2C([CH2])(C)C)c1 + [H] | 100.4
C-H: C#Cc1cccc(C(=O)c2n[c]ccc2C(C)(C)C)c1 + [H] | 108.0
C-H: C#Cc1cccc(C(=O)c2ncc[c]c2C(C)(C)C)c1 + [H] | 110.0
C-H: C#Cc1cccc(C(=O)c2nc[c]cc2C(C)(C)C)c1 + [H] | 112.9
C-H: C#Cc1c[c]cc(C(=O)c2ncccc2C(C)(C)C)c1 + [H] | 112.9
C-H: C#Cc1cc[c]c(C(=O)c2ncccc2C(C)(C)C)c1 + [H] | 113.3
C-H: C#Cc1[c]ccc(C(=O)c2ncccc2C(C)(C)C)c1 + [H] | 114.0
C-H: C#Cc1[c]c(C(=O)c2ncccc2C(C)(C)C)ccc1 + [H] | 114.1
C-H: [C]#Cc1cccc(C(=O)c2ncccc2C(C)(C)C)c1 + [H] | 130.9
C-C: [C]#C + CC(C)(C)c1cccnc1C(=O)c1c[c]ccc1 | 139.6